Vibrations, computed (gas phase, harmonic)

CC[C@@]12NCC[C@@]1(OC(F)(F)F)C[C@@H](S[C@H]1CC[C@@H]1C)CN2, C15H25F3N2OS:

Vibrational wavenumbers, cm⁻¹: 14, 26, 36, 56, 69, 74, 98, 112, 134, 150, 157, 179, 198, 211, 226, 239, 259, 282, 295, 315, 342, 348, 367, 382, 393, 416, 433, 457, 468, 502, 516, 564, 574, 598, 609, 623, 678, 693, 732, 733, 791, 794, 799, 821, 832, 852, 871, 885, 902, 919, 921, 931, 941, 946, 978, 985, 988, 1011, 1039, 1048, 1056, 1070, 1094, 1100, 1107, 1125, 1134, 1141, 1160, 1163, 1172, 1176, 1189, 1221, 1227, 1232, 1238, 1242, 1246, 1258, 1260, 1265, 1279, 1288, 1311, 1315, 1324, 1332, 1339, 1352, 1359, 1370, 1382, 1385, 1393, 1416, 1416, 1429, 1480, 1484, 1485, 1501, 1502, 1503, 1504, 1507, 1509, 1514, 1518, 1538, 3026, 3029, 3035, 3038, 3044, 3046, 3059, 3059, 3060, 3064, 3077, 3088, 3097, 3100, 3105, 3108, 3110, 3115, 3118, 3129, 3131, 3138, 3152, 3528, 3564
Zero-point energy: 250.8 kcal/mol
Entropy at 298.15 K (vibrations below 60 cm^-1 counted as 60): 640.8 J/(mol K)
Rotational constants (GHz): 0.381, 0.177, 0.140

CC[C@@]12NCC[C@@]1(OC(F)(F)F)C[C@@H](S[C@H]1CC[C@H]1C)CN2, C15H25F3N2OS:

Vibrational wavenumbers, cm⁻¹: 19, 24, 42, 54, 72, 84, 102, 116, 135, 169, 187, 198, 208, 224, 240, 246, 250, 260, 296, 321, 340, 352, 361, 369, 397, 407, 438, 460, 479, 506, 512, 578, 597, 613, 622, 643, 689, 694, 732, 763, 781, 791, 799, 819, 827, 844, 859, 887, 893, 913, 918, 921, 936, 960, 979, 990, 991, 1006, 1024, 1033, 1044, 1064, 1093, 1100, 1105, 1111, 1120, 1124, 1152, 1170, 1171, 1180, 1181, 1216, 1219, 1232, 1240, 1248, 1250, 1258, 1260, 1281, 1282, 1293, 1298, 1314, 1327, 1331, 1338, 1352, 1364, 1370, 1373, 1382, 1390, 1413, 1418, 1451, 1483, 1484, 1494, 1496, 1500, 1500, 1505, 1507, 1511, 1514, 1525, 1528, 3034, 3044, 3051, 3054, 3057, 3064, 3065, 3067, 3071, 3074, 3075, 3086, 3104, 3108, 3108, 3113, 3120, 3121, 3123, 3126, 3137, 3142, 3147, 3512, 3524
Zero-point energy: 251.1 kcal/mol
Entropy at 298.15 K (vibrations below 60 cm^-1 counted as 60): 633.9 J/(mol K)
Rotational constants (GHz): 0.382, 0.190, 0.147

CN(c1nnno1)[C@@](O)(F)OC(F)(F)C(=O)O, C5H5F3N4O5:

Vibrational wavenumbers, cm⁻¹: 22, 38, 68, 79, 102, 123, 125, 166, 207, 231, 245, 265, 319, 352, 359, 389, 411, 431, 470, 526, 572, 590, 613, 621, 652, 661, 672, 684, 773, 780, 798, 824, 924, 1018, 1046, 1075, 1096, 1114, 1137, 1163, 1183, 1210, 1225, 1259, 1261, 1312, 1425, 1444, 1458, 1469, 1507, 1508, 1520, 1644, 1864, 3069, 3158, 3198, 3440, 3771
Zero-point energy: 85.3 kcal/mol
Entropy at 298.15 K (vibrations below 60 cm^-1 counted as 60): 519.4 J/(mol K)
Rotational constants (GHz): 0.826, 0.357, 0.300

C#Cc1nnncc1/C=N/O, C6H4N4O:

Vibrational wavenumbers, cm⁻¹: 64, 100, 106, 157, 174, 257, 329, 360, 402, 453, 494, 519, 573, 596, 670, 674, 688, 814, 815, 887, 953, 965, 980, 1022, 1109, 1183, 1252, 1289, 1347, 1379, 1453, 1559, 1591, 1670, 2176, 3154, 3210, 3458, 3831
Zero-point energy: 61.1 kcal/mol
Entropy at 298.15 K (vibrations below 60 cm^-1 counted as 60): 408.3 J/(mol K)
Rotational constants (GHz): 1.584, 0.901, 0.574